## Computed electron affinities of radicals (isolated molecules, 298.15 K, ±0.03 eV)

radical: anion; electron affinity (eV)
[CH2]C(=O)Nc1ccc(Cc2ccccc2)nn1: [CH2-]C(=O)Nc1ccc(Cc2ccccc2)nn1; 2.234
CC(=O)[N]c1ccc(Cc2ccccc2)nn1: CC(=O)[N-]c1ccc(Cc2ccccc2)nn1; 3.218
O[N]CN(O)C1CC1: O[N-]CN(O)C1CC1; 1.180
[O]N(CNO)C1CC1: [O-]N(CNO)C1CC1; 1.320
[CH2]C(=O)C(Cl)NC(=O)c1ccccc1: [CH2-]C(=O)C(Cl)NC(=O)c1ccccc1; 2.729
CC(=O)[C](Cl)NC(=O)c1ccccc1: CC(=O)[C-](Cl)NC(=O)c1ccccc1; 2.082
CC(=O)C(Cl)[N]C(=O)c1ccccc1: CC(=O)C(Cl)[N-]C(=O)c1ccccc1; 3.711